Computed bond dissociation enthalpy by substituent (isolated molecules, 298.15 K, machine-learned potential, ±0.5 kcal/mol)

substituent: molecule; product; bond dissociation enthalpy (kcal/mol)
dimethylamino: CCc1cncc(N(C)C)c1; CCc1cn[c]c(N(C)C)c1 + [H]; 104.4
methoxy: CCc1cncc(OC)c1; CCc1cn[c]c(OC)c1 + [H]; 105.6
acetamido: CCc1cncc(NC(C)=O)c1; CCc1cn[c]c(NC(C)=O)c1 + [H]; 105.9
acetyl: CCc1cncc(C(C)=O)c1; CCc1cn[c]c(C(C)=O)c1 + [H]; 106.4
isopropyl: CCc1cncc(C(C)C)c1; CCc1cn[c]c(C(C)C)c1 + [H]; 106.5
ethyl: CCc1cncc(CC)c1; CCc1[c]ncc(CC)c1 + [H]; 106.9
H: 3-ethylpyridine, CCc1cccnc1; CCc1cc[c]nc1 + [H]; 107.4
formyl: CCc1cncc(C=O)c1; CCc1cn[c]c(C=O)c1 + [H]; 107.5
trifluoromethyl: CCc1cncc(C(F)(F)F)c1; CCc1cn[c]c(C(F)(F)F)c1 + [H]; 108.2
methoxycarbonyl: CCc1cncc(C(=O)OC)c1; CCc1cn[c]c(C(=O)OC)c1 + [H]; 108.3
ethynyl: C#Cc1cncc(CC)c1; C#Cc1[c]ncc(CC)c1 + [H]; 108.4
carboxy: CCc1cncc(C(=O)O)c1; CCc1cn[c]c(C(=O)O)c1 + [H]; 108.4

carboxymethyl: O=C(O)CCc1cccc(-c2ccco2)c1; O=C(O)CCc1[c]c(-c2ccco2)ccc1 + [H]; 112.6
H: Cc1cccc(-c2ccco2)c1; Cc1[c]c(-c2ccco2)ccc1 + [H]; 112.7
carbamoyl: NC(=O)Cc1cccc(-c2ccco2)c1; NC(=O)Cc1[c]c(-c2ccco2)ccc1 + [H]; 112.9
fluoro: FCc1cccc(-c2ccco2)c1; FCc1[c]c(-c2ccco2)ccc1 + [H]; 113.0
2-hydroxyethyl: OCCCc1cccc(-c2ccco2)c1; OCCCc1[c]c(-c2ccco2)ccc1 + [H]; 113.2
methoxycarbonyl: COC(=O)Cc1cccc(-c2ccco2)c1; COC(=O)Cc1[c]c(-c2ccco2)ccc1 + [H]; 113.3

H: CC(Cl)c1ccc(Cl)cc1; C[C](Cl)c1ccc(Cl)cc1 + [H]; 85.9
chloro: ClCC(Cl)c1ccc(Cl)cc1; ClC[C](Cl)c1ccc(Cl)cc1 + [H]; 86.2
2-furyl: Clc1ccc(C(Cl)Cc2ccco2)cc1; Cl[C](Cc1ccco1)c1ccc(Cl)cc1 + [H]; 87.5
4-methylphenyl: Cc1ccc(CC(Cl)c2ccc(Cl)cc2)cc1; Cc1ccc(C[C](Cl)c2ccc(Cl)cc2)cc1 + [H]; 87.5
4-aminophenyl: Nc1ccc(CC(Cl)c2ccc(Cl)cc2)cc1; Nc1ccc(C[C](Cl)c2ccc(Cl)cc2)cc1 + [H]; 87.7
hydroxy: OCC(Cl)c1ccc(Cl)cc1; OC[C](Cl)c1ccc(Cl)cc1 + [H]; 88.4